## Electron affinities of radicals (calculated, isolated molecules, 298.15 K, machine-learned potential, ±0.02 eV)

| radical | anion | electron affinity (eV) |
| --- | --- | --- |
| COC=C[C](N)C=O | COC=C[C-](N)C=O | 1.284 |
| COC=CC([NH])C=O | COC=CC([NH-])C=O | 1.636 |
| COC=C[CH]C=O | COC=C[CH-]C=O | 1.660 |
| COC=C[C](C=O)C1CO1 | COC=C[C-](C=O)C1CO1 | 1.831 |
| CO[C](C=O)C=CC1CO1 | CO[C-](C=O)C=CC1CO1 | 1.957 |
| COCC=C[C](C=O)c1ccccc1 | COCC=C[C-](C=O)c1ccccc1 | 2.269 |
| CO[C](C=O)C=Cc1ccncc1 | CO[C-](C=O)C=Cc1ccncc1 | 2.319 |